Computed reaction thermochemistry (gas phase, 298.15 K, ±0.03 eV):

{"reaction": "CC(C)(C)CNC(=O)CO + C (methane) → CC(=O)NCC(C)(C)C + CO (methanol)", "type": "exchange of groups with methane", "reaction_enthalpy_ev": 0.289}
{"reaction": "CC(C)CC(=O)NCBr + ClCl (chlorine) → CC(C)CC(=O)NC(Cl)Br + Cl (hydrogen chloride)", "type": "chlorination of a saturated carbon", "reaction_enthalpy_ev": -1.079}
{"reaction": "CC(C)CC(=O)NCC#N + ClCl (chlorine) → CC(C)CC(=O)NC(Cl)C#N + Cl (hydrogen chloride)", "type": "chlorination of a saturated carbon", "reaction_enthalpy_ev": -1.102}
{"reaction": "CC(C)CC(=O)NCC(=O)O + ClCl (chlorine) → CC(C)C(Cl)C(=O)NCC(=O)O + Cl (hydrogen chloride)", "type": "chlorination of a saturated carbon", "reaction_enthalpy_ev": -1.285}
{"reaction": "CC(C)CC(=O)NCCN + O (water) → CC(C)CC(=O)O + NCCN", "type": "hydrolysis of the C(=O)-N bond", "reaction_enthalpy_ev": 0.308}
{"reaction": "CC(C)CC(=O)NCCc1ccccc1 + ClCl (chlorine) → CC(C)CC(=O)NCCc1ccccc1Cl + Cl (hydrogen chloride)", "type": "chlorination of the aromatic ring", "reaction_enthalpy_ev": -1.283}
{"reaction": "CC(C)CC(=O)NCO + O (water) → CC(C)CC(=O)O + NCO", "type": "hydrolysis of the C(=O)-N bond", "reaction_enthalpy_ev": 0.257}
{"reaction": "CC(C)CC(=O)NCOc1ccccc1 + O[N+](=O)[O-] (nitric acid) → CC(C)CC(=O)NCOc1cccc([N+](=O)[O-])c1 + O (water)", "type": "nitration of the aromatic ring with nitric acid", "reaction_enthalpy_ev": -1.333}
{"reaction": "CC(C)CC(=O)NC[N+](=O)[O-] + ClCl (chlorine) → CC(C)(Cl)CC(=O)NC[N+](=O)[O-] + Cl (hydrogen chloride)", "type": "chlorination of a saturated carbon", "reaction_enthalpy_ev": -1.446}
{"reaction": "CC(C)CC(=O)NCc1ccccc1 + O[N+](=O)[O-] (nitric acid) → CC(C)CC(=O)NCc1ccc([N+](=O)[O-])cc1 + O (water)", "type": "nitration of the aromatic ring with nitric acid", "reaction_enthalpy_ev": -1.331}
{"reaction": "CC(C)CNC(=O)CBr + ClCl (chlorine) → CC(C)C(Cl)NC(=O)CBr + Cl (hydrogen chloride)", "type": "chlorination of a saturated carbon", "reaction_enthalpy_ev": -1.331}
{"reaction": "CC(C)CNC(=O)CC(=O)N=[N+]=[N-] + C (methane) → CCC (propane) + CCNC(=O)CC(=O)N=[N+]=[N-]", "type": "exchange of groups with methane", "reaction_enthalpy_ev": 0.218}